**Geometry, computed (isolated molecules, Å, at the energy minimum)**

34
C10H20F2N2
F 0.113 2.963 -1.090
H 0.095 -1.367 0.968
H 1.995 0.252 0.285
C -0.691 1.145 0.209
N 2.232 -0.758 -1.496
C 0.041 0.079 -0.624
H -1.217 0.689 3.720
C -0.246 -1.320 -0.072
H -1.325 -1.497 -0.060
H 1.952 -0.689 -2.466
C 1.945 -2.092 -0.986
H -2.474 1.002 2.518
H -2.283 2.102 3.872
F -1.805 2.078 -1.651
H 0.282 -3.473 -2.756
H 1.798 1.246 -1.153
H 2.445 -2.822 -1.625
H -1.532 3.141 0.013
H -1.667 0.731 0.481
H 0.400 0.630 1.995
C -1.740 1.479 3.165
H 0.897 2.149 1.253
N -0.843 2.311 2.376
H 2.404 -2.163 0.005
C 0.454 -2.422 -0.871
C 1.560 0.278 -0.719
H -0.276 2.866 3.000
C 0.029 1.538 1.500
H -0.088 -1.756 -2.878
C -1.018 2.390 -0.582
C -0.185 -2.634 -2.239
H -1.250 -2.849 -2.141
H -0.362 0.134 -1.639
H 0.362 -3.358 -0.311

Structure: CNC[C@@H](C(F)F)[C@H]1CNC[C@H](C)C1